# Tautomeric equilibria (computed, isolated molecules, 298.15 K, from a machine-learned potential, ±0.6 kcal/mol)

tautomer A                   tautomer B                 ΔH (A to B) (kcal/mol)  ΔG (A to B) (kcal/mol)  B at equilibrium (%)
CC(=O)N=C1C=CC(C=O)O1        CC(=O)Nc1ccc(C=O)o1        -15.1                   -14.8                   >99
CC(=O)N=C1C=CC(=CO)O1        CC(=O)Nc1ccc(C=O)o1        -13.4                   -13.8                   >99
C=C(O)N=C1CC=C(C=O)O1        CC(=O)Nc1ccc(C=O)o1        -32.6                   -33.2                   >99
C=C(O)N=C1C=CC(C=O)O1        CC(=O)Nc1ccc(C=O)o1        -32.2                   -32.6                   >99
C=C(O)N=C1CC=C(Cc2ccccc2)O1  CC(=O)Nc1ccc(Cc2ccccc2)o1  -26.4                   -27.2                   >99
CC(O)=Nc1ccc(Cc2ccccc2)o1    CC(=O)Nc1ccc(Cc2ccccc2)o1  -6.7                    -7.7                    >99
CC(=O)N=C1CC=C(Cc2ccccc2)O1  CC(=O)Nc1ccc(Cc2ccccc2)o1  -8.6                    -9.2                    >99
C=C(O)Nc1ccc(Cc2ccccc2)o1    CC(=O)Nc1ccc(Cc2ccccc2)o1  -24.1                   -24.4                   >99